Electron affinities of radicals (calculated, isolated molecules, 298.15 K, from a machine-learned potential, ±2 kJ/mol)

radical: anion, electron affinity (kJ/mol)
[CH2]S(=O)(=O)C1COOC1: [CH2-]S(=O)(=O)C1COOC1, 248.8
CS(=O)(=O)[C]1COOC1: CS(=O)(=O)[C-]1COOC1, 249.1
CCCC([NH])C[N+](=O)[O-]: CCCC([NH-])C[N+](=O)[O-], 162.6
C=CCC#C[N]C(C)=O: C=CCC#C[N-]C(C)=O, 266.9
[CH2]C(=O)NC#CCC=C: C=CCC#CNC([CH2-])=O, 190.8